Computed geometry of CCO[C@]12COO[C@@H]1C[C@](C=O)(NC(C)=O)CN2, C11H18N2O5 (isolated molecules, Å, at the energy minimum)

36
C11H18N2O5
O -2.474 -0.826 -1.680
C -1.095 -0.936 -1.455
C 1.359 0.042 -0.362
H -2.400 3.053 0.820
H 2.031 -2.299 3.728
H -1.022 4.152 0.985
H -0.733 0.579 -3.792
H -1.194 -0.855 0.678
N 1.217 -1.631 1.430
H 0.355 2.662 -0.434
H -1.015 -2.504 0.034
H 1.744 -0.692 4.433
H -1.659 1.868 -2.955
C -0.603 0.490 -1.630
O -1.130 1.222 -0.543
H 1.244 1.314 -1.964
H 1.749 -2.480 1.542
C -1.314 3.112 0.842
O -2.507 -0.012 -2.918
O 2.104 -3.329 -0.347
O 0.164 0.090 2.471
H -1.106 3.147 -1.309
C -0.723 -1.461 -0.092
C 1.492 -2.390 -0.799
C 0.838 -0.925 2.528
C 0.818 -1.341 0.071
H 0.441 -1.871 4.384
H 1.097 0.745 0.429
H 1.405 -2.235 -1.883
C -0.738 2.578 -0.448
H -0.649 -1.536 -2.255
H -0.950 2.519 1.678
C -1.335 0.829 -2.919
N 0.835 0.435 -1.678
H 2.446 -0.019 -0.432
C 1.308 -1.495 3.844

Rotational constants (GHz): 0.594, 0.353, 0.270